A relaxed molecule, computed positions (Å). Atoms in the order of the SMILES, hydrogens last

**C=C(C)C[C@@H](C(=O)O)C(C)C**

atom  x (Å)   y (Å)   z (Å)
C1    2.617   1.534   0.921
C2    1.428   1.037   1.266
C3    0.517   1.743   2.227
C4    0.929   -0.260  0.690
C5    -0.274  -0.084  -0.253
C6    0.142   0.884   -1.335
O7    0.963   0.655   -2.184
O8    -0.498  2.069   -1.248
C9    -0.732  -1.404  -0.890
C10   -1.887  -1.159  -1.856
C11   -1.148  -2.419  0.168
H12   3.255   1.018   0.216
H13   2.976   2.469   1.332
H14   0.991   2.630   2.638
H15   0.241   1.083   3.052
H16   -0.408  2.050   1.735
H17   0.632   -0.922  1.505
H18   1.730   -0.749  0.133
H19   -1.111  0.355   0.293
H20   -0.134  2.621   -1.952
H21   0.116   -1.800  -1.454
H22   -2.197  -2.092  -2.324
H23   -2.747  -0.747  -1.327
H24   -1.610  -0.466  -2.650
H25   -1.546  -3.315  -0.310
H26   -0.316  -2.725  0.800
H27   -1.930  -2.007  0.809